Computed geometry (gas phase, Å, at the energy minimum):

c1ccc(CCC[C@@H]2CO2)cc1, C11H14O:

Rotational constants (GHz): 1.771, 0.578, 0.487

26
c1ccc(CCC[C@@H]2CO2)cc1 C11H14O
C 1.3463 1.6905 -2.7351
C 0.0221 1.3966 -2.4320
C -0.3549 1.1308 -1.1185
C 0.5854 1.1593 -0.0890
C 0.1955 0.8519 1.3327
C 0.5998 -0.5636 1.7614
C -0.1282 -1.6700 1.0034
C -1.5931 -1.7361 1.3217
C -2.5705 -2.2166 0.3484
O -2.4533 -0.8185 0.6299
C 1.9126 1.4549 -0.4054
C 2.2932 1.7193 -1.7158
H 1.6382 1.9002 -3.7545
H -0.7209 1.3749 -3.2174
H -1.3832 0.8914 -0.8824
H 0.6820 1.5669 1.9989
H -0.8807 0.9788 1.4507
H 0.4114 -0.6800 2.8321
H 1.6758 -0.6819 1.6172
H 0.3152 -2.6356 1.2593
H -0.0093 -1.5332 -0.0735
H -1.8452 -1.8381 2.3736
H -2.2229 -2.5105 -0.6345
H -3.4926 -2.6723 0.6844
H 2.6525 1.4881 0.3854
H 3.3245 1.9527 -1.9411

CO[C@@H]1CCC=C[C@@H]1Cl, C7H11ClO:

Rotational constants (GHz): 1.832, 1.246, 0.905

20
CO[C@@H]1CCC=C[C@@H]1Cl C7H11ClO
C -2.8239 -0.0265 0.0923
O -1.7318 -0.6037 -0.5893
C -0.5034 0.0218 -0.3228
C 0.5497 -0.6229 -1.1965
C 1.8548 0.1578 -1.1050
C 2.2023 0.4919 0.3145
C 1.3386 0.4012 1.3279
C -0.0840 -0.0213 1.1482
Cl -0.3083 -1.6752 1.8340
H -2.7881 -0.2346 1.1640
H -3.7237 -0.4728 -0.3205
H -2.8563 1.0566 -0.0642
H -0.5776 1.0933 -0.5720
H 0.1836 -0.6581 -2.2210
H 0.6949 -1.6499 -0.8579
H 2.6694 -0.4100 -1.5563
H 1.7791 1.0863 -1.6799
H 3.2113 0.8284 0.5183
H 1.6519 0.6313 2.3374
H -0.7385 0.6065 1.7489